# Bond dissociation enthalpies (computed, isolated molecules, 298.15 K, some bonds left out, ±0.5 kcal/mol)

## C=CCOC(=O)C(O)O

bond  radicals formed                            bond dissociation enthalpy (kcal/mol)
C-C   vinyl radical ([CH]=C) + [CH2]OC(=O)C(O)O  99.6
C-O   C=CC[O] + O=[C]C(O)O                       101.0
C-C   C=CCO[C]=O + O[CH]O                        89.9
C-O   C=CCOC(=O)[CH]O + hydroxyl radical ([OH])  84.2
C-H   [CH]=CCOC(=O)C(O)O + hydrogen atom ([H])   112.0
C-H   C=[C]COC(=O)C(O)O + hydrogen atom ([H])    110.0
C-H   C=C[CH]OC(=O)C(O)O + hydrogen atom ([H])   84.1
C-H   C=CCOC(=O)[C](O)O + hydrogen atom ([H])    81.9
O-H   C=CCOC(=O)C([O])O + hydrogen atom ([H])    106.2

## CSCC(N)Cc1ccccc1

bond  radicals formed                             bond dissociation enthalpy (kcal/mol)
C-S   methyl radical ([CH3]) + NC(C[S])Cc1ccccc1  73.0
C-S   C[S] + [CH2]C(N)Cc1ccccc1                   74.4
C-C   [CH2]SC + N[CH]Cc1ccccc1                    76.2
C-N   CSC[CH]Cc1ccccc1 + amino radical ([NH2])    85.9
C-C   CSC[CH]N + benzyl radical ([CH2]c1ccccc1)   69.8
C-C   [CH2]C(N)CSC + phenyl radical ([c]1ccccc1)  103.6
C-H   [CH2]SCC(N)Cc1ccccc1 + hydrogen atom ([H])  93.4
C-H   CS[CH]C(N)Cc1ccccc1 + hydrogen atom ([H])   93.3
C-H   CSC[C](N)Cc1ccccc1 + hydrogen atom ([H])    89.8
N-H   CSCC([NH])Cc1ccccc1 + hydrogen atom ([H])   101.5
C-H   CSCC(N)[CH]c1ccccc1 + hydrogen atom ([H])   88.6
C-H   CSCC(N)Cc1[c]cccc1 + hydrogen atom ([H])    112.2
C-H   CSCC(N)Cc1c[c]ccc1 + hydrogen atom ([H])    112.5
C-H   CSCC(N)Cc1cc[c]cc1 + hydrogen atom ([H])    112.9

## CC(=O)Nc1nc(Br)c[nH]1

bond  radicals formed                                  bond dissociation enthalpy (kcal/mol)
C-C   methyl radical ([CH3]) + O=[C]Nc1nc(Br)c[nH]1    91.8
C-N   acetyl radical (C[C]=O) + [NH]c1nc(Br)c[nH]1     80.7
C-N   CC([NH])=O + Brc1c[nH][c]n1                      121.6
C-Br  CC(=O)Nc1n[c]c[nH]1 + bromine atom ([Br])        85.6
C-H   [CH2]C(=O)Nc1nc(Br)c[nH]1 + hydrogen atom ([H])  97.7
C-H   CC(=O)Nc1nc(Br)[c][nH]1 + hydrogen atom ([H])    122.4
N-H   CC(=O)NC1=NC(Br)=C[N]1 + hydrogen atom ([H])     87.8